**Tautomeric equilibria, computed (gas phase, 298.15 K, from a machine-learned potential, ±0.4 kcal/mol)**

tautomer A: tautomer B; ΔH (A to B) (kcal/mol); ΔG (A to B) (kcal/mol)
CCC1=CSCC1=O: CCc1cscc1O; 1.0; 1.3